# Calculated bond dissociation enthalpy by substituent (isolated molecules, 298.15 K, machine-learned potential, ±0.6 kcal/mol)

substituent,molecule,product,bond dissociation enthalpy (kcal/mol)
cyclobutyl,CC(=O)OC(CC1CCC1)C(C)(C)C,[CH3] + CC(C)(C)C(CC1CCC1)O[C]=O,93.4
acetamido,CC(=O)NCC(OC(C)=O)C(C)(C)C,CC(=O)NCC(O[C]=O)C(C)(C)C + [CH3],93.4
H,CC(=O)OC(C)C(C)(C)C,[CH3] + CC(O[C]=O)C(C)(C)C,93.5
tert-butyl,CC(=O)OC(CC(C)(C)C)C(C)(C)C,[CH3] + CC(C)(C)CC(O[C]=O)C(C)(C)C,93.6
formyl,CC(=O)OC(CC=O)C(C)(C)C,[CH3] + CC(C)(C)C(CC=O)O[C]=O,93.8
acetyl,CC(=O)CC(OC(C)=O)C(C)(C)C,CC(=O)CC(O[C]=O)C(C)(C)C + [CH3],93.9

substituent	molecule	product	bond dissociation enthalpy (kcal/mol)
dihydroxyboryl	CC(O)B(O)O	CC([O])B(O)O + [H]	102.2
mercapto	CC(O)S	CC([O])S + [H]	104.4
H	ethanol, CCO	CC[O] + [H]	104.8
tert-butyl	CC(O)C(C)(C)C	CC([O])C(C)(C)C + [H]	105.3
isopropyl	CC(C)C(C)O	CC(C)C(C)[O] + [H]	105.7
dimethylamino	CC(O)N(C)C	CC([O])N(C)C + [H]	106.1
chloro	CC(O)Cl	CC([O])Cl + [H]	106.4
isopropenyl	C=C(C)C(C)O	C=C(C)C(C)[O] + [H]	106.5
cyclopropyl	CC(O)C1CC1	CC([O])C1CC1 + [H]	106.5
phenyl	CC(O)c1ccccc1	CC([O])c1ccccc1 + [H]	106.5
4-fluorophenyl	CC(O)c1ccc(F)cc1	CC([O])c1ccc(F)cc1 + [H]	106.6
4-pyridyl	CC(O)c1ccncc1	CC([O])c1ccncc1 + [H]	106.6
4-cyanophenyl	CC(O)c1ccc(C#N)cc1	CC([O])c1ccc(C#N)cc1 + [H]	106.7
4-aminophenyl	CC(O)c1ccc(N)cc1	CC([O])c1ccc(N)cc1 + [H]	106.7
propynyl	CC#CC(C)O	CC#CC(C)[O] + [H]	107.3
trifluoromethoxy	CC(O)OC(F)(F)F	CC([O])OC(F)(F)F + [H]	107.5
trifluoromethyl	CC(O)C(F)(F)F	CC([O])C(F)(F)F + [H]	108.4
difluoromethyl	CC(O)C(F)F	CC([O])C(F)F + [H]	108.7
acetoxy	CC(=O)OC(C)O	CC(=O)OC(C)[O] + [H]	108.9
methoxycarbonyl	COC(=O)C(C)O	COC(=O)C(C)[O] + [H]	110.2

substituent,molecule,product,bond dissociation enthalpy (kcal/mol)
vinyl,C=CCC(OC)(OC)c1ccc(C#N)cc1,[CH2]C=C + CO[C](OC)c1ccc(C#N)cc1,63.3
ethynyl,C#CCC(OC)(OC)c1ccc(C#N)cc1,C#C[CH2] + CO[C](OC)c1ccc(C#N)cc1,66.5
methylthio,COC(CSC)(OC)c1ccc(C#N)cc1,CO[C](OC)c1ccc(C#N)cc1 + [CH2]SC,69.8
tert-butyl,COC(CC(C)(C)C)(OC)c1ccc(C#N)cc1,CO[C](OC)c1ccc(C#N)cc1 + [CH2]C(C)(C)C,74.6
trifluoromethyl,COC(CC(F)(F)F)(OC)c1ccc(C#N)cc1,CO[C](OC)c1ccc(C#N)cc1 + [CH2]C(F)(F)F,77.1
H,COC(C)(OC)c1ccc(C#N)cc1,CO[C](OC)c1ccc(C#N)cc1 + [CH3],78.0